# Conformers (computed, gas phase, atoms numbered as in the SMILES, hydrogens last, machine-learned potential, ±0.1 kcal/mol)

## CS[C@@H]1C[C@@H](C(=O)N[C@@H]2O[C@H]3[C@H]2CC[C@@H]3NO)CCN1

conformer,shape,ΔE (kcal/mol)
1,C1-S2-C3-C4 -176°; C4-C5-C6-O7 48°; C5-C6-N8-C9 177°; C6-N8-C9-O10 -115°; C14-C15-N16-O17 169°; S2 on C3 axial; C6 on C5 equatorial,0.00
2,C1-S2-C3-C4 -176°; C4-C5-C6-O7 58°; C5-C6-N8-C9 175°; C6-N8-C9-O10 -110°; C14-C15-N16-O17 -69°; S2 on C3 axial; C6 on C5 equatorial,0.35
3,C1-S2-C3-C4 -66°; C4-C5-C6-O7 -59°; C5-C6-N8-C9 172°; C6-N8-C9-O10 -112°; C14-C15-N16-O17 -170°; S2 on C3 axial; C6 on C5 equatorial,0.90
4,C1-S2-C3-C4 -83°; C4-C5-C6-O7 1°; C5-C6-N8-C9 170°; C6-N8-C9-O10 -106°; C14-C15-N16-O17 169°; S2 on C3 equatorial; C6 on C5 axial,1.10
5,C1-S2-C3-C4 -58°; C4-C5-C6-O7 77°; C5-C6-N8-C9 168°; C6-N8-C9-O10 -105°; C14-C15-N16-O17 -69°; S2 on C3 axial; C6 on C5 equatorial,2.83

## CS[C@@H]1C[C@@H](C(=O)n2ncnc2Br)[C@]1(Cl)C(F)F

conformer,shape,ΔE (kcal/mol)
1,C1-S2-C3-C4 -163°; C4-C5-C6-O7 8°; C5-C6-N8-N9 6°; C5-C14-C16-F17 72°,0.00
2,C1-S2-C3-C4 -75°; C4-C5-C6-O7 5°; C5-C6-N8-N9 1°; C5-C14-C16-F17 -166°,1.87
3,C1-S2-C3-C4 -68°; C4-C5-C6-O7 8°; C5-C6-N8-N9 9°; C5-C14-C16-F17 -174°,2.54
4,C1-S2-C3-C4 -75°; C4-C5-C6-O7 -6°; C5-C6-N8-N9 1°; C5-C14-C16-F17 -44°,2.61
5,C1-S2-C3-C4 35°; C4-C5-C6-O7 -6°; C5-C6-N8-N9 2°; C5-C14-C16-F17 -43°,3.33

## CS[C@@H]1C[C@H](C(=O)n2ncnc2Br)[C@@]1(Cl)C(F)F

conformer,shape,ΔE (kcal/mol)
1,C1-S2-C3-C4 -174°; C4-C5-C6-O7 5°; C5-C6-N8-N9 -3°; C5-C14-C16-F17 45°,0.00
2,C1-S2-C3-C4 31°; C4-C5-C6-O7 3°; C5-C6-N8-N9 0°; C5-C14-C16-F17 160°,1.33
3,C1-S2-C3-C4 -77°; C4-C5-C6-O7 6°; C5-C6-N8-N9 -2°; C5-C14-C16-F17 161°,2.02
4,C1-S2-C3-C4 -179°; C4-C5-C6-O7 -13°; C5-C6-N8-N9 -21°; C5-C14-C16-F17 52°,3.43
5,C1-S2-C3-C4 -172°; C4-C5-C6-O7 -146°; C5-C6-N8-N9 13°; C5-C14-C16-F17 165°,3.94

## CS[C@@H]1C[C@@H](C(C)(C)C)CC[C@H](C=O)S1

conformer,shape,ΔE (kcal/mol)
1,C1-S2-C3-C4 -167°; C4-C5-C6-C7 -166°; C11-C12-C13-O14 -4°,0.00
2,C1-S2-C3-C4 -167°; C4-C5-C6-C7 73°; C11-C12-C13-O14 108°,0.99
3,C1-S2-C3-C4 71°; C4-C5-C6-C7 73°; C11-C12-C13-O14 -4°,2.05
4,C1-S2-C3-C4 -172°; C4-C5-C6-C7 61°; C11-C12-C13-O14 -7°,2.13
5,C1-S2-C3-C4 72°; C4-C5-C6-C7 73°; C11-C12-C13-O14 101°,3.23

## CS[C@@H]1C[C@H](C(C)(C)C)CC[C@@H](C=O)S1

conformer,shape,ΔE (kcal/mol)
1,C1-S2-C3-C4 -171°; C4-C5-C6-C7 -75°; C11-C12-C13-O14 22°,0.00
2,C1-S2-C3-C4 -171°; C4-C5-C6-C7 61°; C11-C12-C13-O14 5°,0.25
3,C1-S2-C3-C4 58°; C4-C5-C6-C7 56°; C11-C12-C13-O14 15°,1.81
4,C1-S2-C3-C4 -57°; C4-C5-C6-C7 178°; C11-C12-C13-O14 5°,2.11

## CS[C@@H]1C[C@H](C(C)(C)C)CC[C@H](C=O)S1

conformer,shape,ΔE (kcal/mol)
1,C1-S2-C3-C4 -165°; C4-C5-C6-C7 173°; C11-C12-C13-O14 -6°,0.00
2,C1-S2-C3-C4 -165°; C4-C5-C6-C7 -67°; C11-C12-C13-O14 108°,1.02
3,C1-S2-C3-C4 60°; C4-C5-C6-C7 -66°; C11-C12-C13-O14 -6°,1.57
4,C1-S2-C3-C4 66°; C4-C5-C6-C7 -65°; C11-C12-C13-O14 103°,2.82
5,C1-S2-C3-C4 -166°; C4-C5-C6-C7 -56°; C11-C12-C13-O14 115°,3.85